# Electron affinities of radicals (calculated, gas phase, 298.15 K, from a machine-learned potential, ±1.6 kJ/mol)

radical                anion                   electron affinity (kJ/mol)
[CH2]S(=O)(=O)[SiH2]C  [CH2-]S(=O)(=O)[SiH2]C  234
C[SiH2][S]             C[SiH2][S-]             282